Calculated reaction energies (gas phase, 298.15 K, machine-learned potential, ±0.03 eV)

| reaction | type | ΔH (eV) | Gibbs energy of reaction (eV) |
| --- | --- | --- | --- |
| Nc1snnc1[N+](=O)[O-] + 3 hydrogen ([H][H]) = Nc1nnsc1N + 2 water (O) | reduction of the nitro group with hydrogen | -4.809 | -4.672 |
| O=C(Br)n1ncnn1 + hydrogen chloride (Cl) = O=C(Cl)n1ncnn1 + hydrogen bromide (Br) | exchange of bromine for chlorine | 0.026 | 0.026 |
| O=C(Br)n1ncnn1 + nitric acid (O[N+](=O)[O-]) = O=C(Br)n1nnc([N+](=O)[O-])n1 + water (O) | nitration of the aromatic ring with nitric acid | -0.668 | -0.613 |
| O=C(Br)n1ncnn1 + chlorine (ClCl) = O=C(Br)n1nnc(Cl)n1 + hydrogen chloride (Cl) | chlorination of the aromatic ring | -1.058 | -1.029 |